Calculated geometry and vibrations (isolated molecules, Å, at the energy minimum)

C=C[C@H](C[C@@H](C=C)C(=O)OC)SC, C10H16O2S:

Frequencies (harmonic, cm-1): 17, 31, 57, 75, 83, 91, 94, 143, 156, 169, 188, 213, 230, 290, 300, 316, 327, 334, 425, 474, 485, 641, 651, 741, 760, 768, 822, 854, 901, 935, 942, 947, 974, 979, 982, 1018, 1026, 1046, 1062, 1097, 1126, 1172, 1186, 1203, 1225, 1229, 1256, 1298, 1317, 1321, 1352, 1355, 1361, 1382, 1460, 1465, 1472, 1479, 1492, 1495, 1496, 1508, 1684, 1694, 1792, 3035, 3042, 3058, 3066, 3081, 3095, 3131, 3139, 3143, 3147, 3149, 3149, 3169, 3181, 3235, 3237
Zero-point energy: 637 kJ/mol
Entropy at 298.15 K (vibrations below 60 cm^-1 counted as 60): 539.8 J/(mol K)
Rotational constants (GHz): 1.055, 0.358, 0.327

29
C=C[C@H](C[C@@H](C=C)C(=O)OC)SC
C 2.176 -1.789 -0.766
H -3.749 0.516 2.844
H 0.964 0.394 -1.547
C 0.774 -1.084 -3.967
H 2.862 -1.008 -1.065
C 0.207 -0.370 -1.357
H 2.480 0.826 1.320
H -1.359 1.019 -0.851
O -1.916 2.077 1.885
H 2.599 -2.714 -0.402
C 2.005 1.739 0.983
S -0.647 -0.710 -2.929
H 1.437 -0.224 -4.036
H 1.320 -1.943 -3.584
H 2.636 2.603 0.832
H 0.387 -1.315 -4.957
H 0.229 2.717 0.435
H 0.181 -2.406 -0.541
C -0.228 0.628 0.947
H 0.309 -0.209 1.393
H -2.663 1.020 4.148
C -2.894 0.223 3.447
H -3.092 -0.705 3.971
C 0.857 -1.611 -0.842
C -0.843 0.174 -0.392
H -1.587 -0.602 -0.201
C 0.693 1.795 0.766
C -1.376 1.001 1.858
O -1.763 -0.042 2.609

C=C[C@@H](C[C@@H](C=C)C(=O)OC)SC, C10H16O2S:

Frequencies (harmonic, cm-1): 26, 32, 55, 77, 83, 92, 120, 151, 165, 187, 197, 209, 238, 275, 309, 330, 349, 400, 427, 471, 545, 599, 647, 713, 744, 765, 784, 873, 923, 933, 948, 964, 970, 983, 999, 1010, 1024, 1027, 1056, 1084, 1125, 1175, 1186, 1196, 1221, 1235, 1270, 1285, 1317, 1330, 1345, 1354, 1368, 1391, 1455, 1466, 1475, 1480, 1491, 1496, 1504, 1509, 1682, 1694, 1793, 3034, 3039, 3054, 3065, 3082, 3092, 3126, 3144, 3144, 3147, 3153, 3165, 3169, 3179, 3238, 3243
Zero-point energy: 638 kJ/mol
Entropy at 298.15 K (vibrations below 60 cm^-1 counted as 60): 532.9 J/(mol K)
Rotational constants (GHz): 0.869, 0.440, 0.396

29
C=C[C@@H](C[C@@H](C=C)C(=O)OC)SC
C 1.478 1.179 -1.046
C -1.649 -0.491 0.434
H -1.911 0.381 -3.853
H -2.457 0.304 3.742
C 0.221 0.342 -1.105
H -2.367 -0.279 -0.361
O 2.500 0.475 -0.527
C -0.447 0.431 0.279
H -1.042 -1.061 -3.085
H -0.897 1.879 -2.214
H -0.306 -2.172 2.342
H 0.297 0.202 1.044
H 0.507 -0.695 -1.281
H 4.423 0.532 0.071
C -0.690 0.816 -2.194
O 1.567 2.336 -1.368
S -1.256 -2.250 0.131
C -2.343 -0.371 1.757
H -0.961 0.843 2.809
C -1.891 0.292 2.822
C -1.244 0.002 -3.092
H 4.068 1.568 -1.339
H 0.956 -2.012 1.089
H 0.206 -3.585 1.402
C 0.030 -2.513 1.364
C 3.713 1.220 -0.373
H 3.550 2.078 0.275
H -0.776 1.460 0.449
H -3.280 -0.911 1.828

O=CN(C[SiH3])Cc1ccc(F)cc1, C9H12FNOSi:

Frequencies (harmonic, cm-1): 38, 47, 52, 61, 114, 162, 196, 229, 287, 317, 364, 371, 401, 421, 428, 495, 509, 548, 590, 642, 686, 736, 750, 778, 833, 839, 859, 864, 917, 936, 955, 957, 974, 978, 982, 1017, 1034, 1114, 1171, 1179, 1223, 1234, 1269, 1288, 1319, 1322, 1332, 1385, 1421, 1439, 1451, 1474, 1492, 1554, 1646, 1660, 1738, 2249, 2253, 2272, 2981, 3030, 3043, 3088, 3105, 3176, 3177, 3217, 3218
Zero-point energy: 502 kJ/mol
Entropy at 298.15 K (vibrations below 60 cm^-1 counted as 60): 479.8 J/(mol K)
Rotational constants (GHz): 1.325, 0.403, 0.375

25
O=CN(C[SiH3])Cc1ccc(F)cc1
H 0.853 2.654 2.675
H 2.354 -0.758 -0.153
H 1.874 -0.222 -1.762
Si -1.676 -1.448 0.785
H -0.512 1.036 -1.797
C 1.215 1.204 1.108
H 2.016 0.706 1.640
C 0.836 0.745 -0.149
H -1.655 2.990 -0.761
H 0.722 -2.085 1.109
N 0.594 -1.583 -0.903
H -2.451 -1.145 -0.431
O -0.574 -2.963 -2.283
F -1.075 3.950 1.558
C -0.201 1.392 -0.822
H -0.141 -3.237 0.089
H -1.516 -0.218 1.585
C 1.499 -0.462 -0.766
C -0.449 2.903 1.001
C 0.005 -2.175 0.292
H -2.384 -2.454 1.603
C 0.574 2.289 1.697
H 0.723 -1.540 -2.946
C 0.221 -2.058 -2.114
C -0.852 2.478 -0.254

C#C[C@H](OC#Cc1ccc(NO)cc1OC)C(=O)OCC, C15H15NO5:

Frequencies (harmonic, cm-1): 16, 26, 38, 47, 64, 72, 83, 94, 100, 111, 118, 167, 175, 201, 207, 209, 239, 278, 286, 320, 327, 343, 347, 383, 391, 425, 425, 452, 462, 465, 533, 566, 579, 603, 640, 651, 687, 693, 701, 734, 744, 771, 799, 821, 830, 863, 865, 935, 960, 967, 1002, 1027, 1061, 1064, 1077, 1090, 1130, 1147, 1183, 1202, 1206, 1234, 1283, 1305, 1306, 1311, 1334, 1339, 1344, 1363, 1388, 1407, 1430, 1440, 1479, 1493, 1502, 1508, 1510, 1513, 1516, 1549, 1635, 1663, 1801, 2190, 2341, 3017, 3050, 3083, 3086, 3088, 3128, 3137, 3157, 3158, 3199, 3201, 3238, 3463, 3521, 3828
Zero-point energy: 727 kJ/mol
Entropy at 298.15 K (vibrations below 60 cm^-1 counted as 60): 646.7 J/(mol K)
Rotational constants (GHz): 0.683, 0.150, 0.140

36
C#C[C@H](OC#Cc1ccc(NO)cc1OC)C(=O)OCC
C -0.455 2.540 2.414
C 1.857 1.005 -1.561
C -2.430 -0.078 -0.011
C -1.509 -0.837 -0.177
H -2.692 2.039 -1.377
H 3.514 -5.578 -0.458
O -0.753 3.127 -0.199
H 1.417 1.613 2.870
O 0.710 0.319 -1.100
C -4.857 3.884 0.116
H 0.096 0.470 2.584
C 1.971 -1.749 -1.099
H 0.850 -4.818 -0.178
O -3.369 0.821 0.155
O -1.660 2.249 1.673
H 2.683 0.911 -0.853
H 2.172 0.633 -2.538
C -0.349 -1.638 -0.391
H -0.793 2.645 3.440
H 1.561 2.046 -1.640
C 0.818 -1.012 -0.878
C 0.840 -3.756 -0.360
C 0.537 1.411 2.261
N 3.207 -3.801 -1.002
H -1.206 -3.489 0.220
H 3.672 -3.480 -1.842
H -5.626 4.595 0.290
H 2.870 -1.274 -1.465
C -2.926 2.109 -0.315
H 0.841 1.309 1.222
H -0.049 3.485 2.062
O 3.021 -5.198 -1.188
C -1.635 2.555 0.384
C -3.995 3.068 -0.079
C -0.312 -3.005 -0.145
C 1.978 -3.123 -0.836

CN(C)[C@H]1CCC[C@@H](CO)C1, C9H19NO:

Frequencies (harmonic, cm-1): 63, 101, 114, 130, 178, 228, 253, 259, 270, 280, 321, 334, 368, 422, 446, 470, 489, 540, 563, 798, 846, 861, 888, 899, 936, 961, 978, 1040, 1067, 1074, 1082, 1092, 1114, 1118, 1129, 1152, 1162, 1191, 1191, 1235, 1248, 1291, 1299, 1304, 1312, 1324, 1355, 1376, 1381, 1388, 1389, 1403, 1416, 1428, 1444, 1472, 1486, 1488, 1490, 1496, 1503, 1507, 1513, 1514, 1525, 2949, 2956, 2991, 3003, 3005, 3010, 3020, 3022, 3027, 3065, 3068, 3070, 3074, 3077, 3080, 3092, 3117, 3129, 3851
Zero-point energy: 727 kJ/mol
Entropy at 298.15 K (vibrations below 60 cm^-1 counted as 60): 446.3 J/(mol K)
Rotational constants (GHz): 1.655, 0.660, 0.535

30
CN(C)[C@H]1CCC[C@@H](CO)C1
H -3.256 2.251 0.031
H -2.356 -0.042 -0.097
H 3.130 -0.319 0.047
C -0.386 0.483 -0.758
H 3.320 -0.502 -1.702
H 2.286 -2.668 0.220
H 0.274 1.356 -0.708
C 0.323 -0.739 -0.183
C 0.635 -0.515 1.300
N 1.461 -1.129 -1.020
H 2.308 0.789 -1.068
H -0.729 1.885 1.610
H -0.413 -0.041 3.128
C -0.643 -0.211 2.075
H -1.696 2.898 -0.481
H -2.057 1.722 -2.450
C 1.869 -2.501 -0.785
H 1.018 -3.166 -0.920
H 2.635 -2.775 -1.510
H 1.322 0.330 1.403
C 2.608 -0.245 -0.919
H -0.592 0.285 -1.812
H -1.308 -1.079 2.032
C -1.668 0.804 0.008
O -2.820 1.865 -1.889
C -2.365 2.031 -0.555
C -1.362 1.000 1.490
H -0.383 -1.574 -0.248
H 1.134 -1.389 1.721
H -2.287 1.195 2.037

C#C[C@]1(P(C)C)CCCC[C@H](NC)[C@H]1B(O)O, C12H23BNO2P:

Frequencies (harmonic, cm-1): 39, 56, 74, 89, 103, 116, 130, 142, 154, 166, 202, 208, 219, 224, 233, 254, 267, 279, 287, 305, 342, 364, 391, 412, 459, 470, 476, 498, 520, 533, 556, 564, 616, 626, 637, 682, 707, 728, 752, 789, 818, 841, 851, 877, 897, 912, 918, 942, 972, 978, 1003, 1022, 1030, 1049, 1074, 1088, 1101, 1132, 1142, 1152, 1164, 1187, 1190, 1246, 1254, 1281, 1302, 1314, 1321, 1331, 1356, 1373, 1379, 1385, 1392, 1400, 1405, 1422, 1458, 1464, 1472, 1476, 1482, 1484, 1488, 1493, 1496, 1501, 1504, 1524, 2145, 2964, 2982, 3007, 3017, 3021, 3026, 3032, 3032, 3049, 3064, 3066, 3077, 3078, 3081, 3113, 3116, 3122, 3127, 3151, 3458, 3498, 3850, 3897
Zero-point energy: 903 kJ/mol
Entropy at 298.15 K (vibrations below 60 cm^-1 counted as 60): 593.1 J/(mol K)
Rotational constants (GHz): 0.516, 0.404, 0.316

40
C#C[C@]1(P(C)C)CCCC[C@H](NC)[C@H]1B(O)O
H 1.340 3.453 2.782
C -2.182 1.072 1.854
H -0.791 -2.277 -0.544
C 0.484 0.306 0.969
C -1.073 -0.289 -3.802
H 1.808 -0.729 2.326
C 1.098 2.553 2.273
H -1.436 -0.205 -1.302
H 1.523 -3.264 -1.083
H -2.013 0.211 -3.573
N -0.083 0.111 -2.816
H 2.078 -1.628 -1.331
H -2.479 1.455 0.881
H 2.426 -2.631 0.995
O 0.701 3.136 -1.183
C 1.516 -2.100 0.705
H -1.636 3.198 -1.342
C -0.651 -0.639 3.416
H 1.620 2.938 -1.010
B -0.123 2.067 -0.961
O -1.465 2.289 -1.086
H 1.446 0.583 -0.901
H -0.010 -1.511 3.536
H -1.565 -0.816 3.982
H 0.688 -2.616 1.199
H 2.546 -0.222 0.827
H -1.262 -1.368 -3.840
C -0.084 -1.865 -1.265
P -1.130 -0.414 1.656
H -1.681 1.861 2.415
H -0.749 0.035 -4.790
H -3.077 0.759 2.394
H -0.150 0.242 3.820
C 1.326 -2.227 -0.806
H -0.296 -2.359 -2.217
H 0.835 -0.216 -3.094
C 1.646 -0.682 1.248
C -0.367 -0.368 -1.456
C 0.819 1.538 1.681
C 0.402 0.616 -0.559